# Geometry (calculated, gas phase, Å, at the energy minimum)

42
C15H24O3
O 0.198 1.165 1.838
C -0.473 -0.256 -1.456
C -0.837 0.235 -0.056
C 0.147 1.229 0.498
H -1.934 -2.647 -2.040
C 1.088 2.109 2.482
C 2.539 0.585 3.615
H -3.121 -1.120 -0.566
C -1.827 -0.507 -2.183
H -1.368 -2.964 -4.570
C 0.375 -2.702 -3.366
H 1.386 0.698 5.482
H -2.197 1.789 -0.693
H 1.349 -0.804 -3.019
C 1.102 -1.719 -2.469
H 0.626 3.165 4.323
H 2.484 2.039 5.201
H -3.837 0.139 -1.570
H 0.088 0.527 -1.973
H 1.990 -0.318 3.343
C 0.700 2.140 3.966
C -0.958 -2.199 -3.908
H 0.983 3.064 1.974
C 1.795 1.349 4.712
H 2.766 1.145 1.480
C -2.249 0.813 -0.206
H -1.910 0.241 -2.978
H -0.875 -0.630 0.607
H -0.281 1.682 4.082
H 3.546 0.291 3.906
H 1.039 -2.956 -4.196
O 0.362 -1.387 -1.305
O 0.780 2.017 -0.162
H 3.199 2.396 2.646
H -2.754 0.934 0.750
C 2.513 1.569 2.449
C -1.983 -1.881 -2.818
H 2.035 -2.161 -2.120
H -0.797 -1.310 -4.527
H -2.988 -1.930 -3.243
C -2.903 -0.209 -1.130
H 0.205 -3.621 -2.799
SMILES: O=C(OC1CCCC1)[C@H]1CC[C@@H]2CCCCO[C@@H]21

26
C10H11FN2O2
H 1.926 2.920 -0.737
H 1.559 3.192 2.006
O 0.094 0.190 -0.465
N -0.446 -3.946 -0.686
C -1.158 -0.224 -0.627
C 1.765 1.861 -0.522
H -3.386 -1.579 -0.985
O -2.121 0.499 -0.706
H 2.191 1.275 -1.333
C -0.063 2.111 1.044
C -0.254 -2.652 -0.605
H -0.529 3.094 0.994
C 1.282 2.157 1.807
C -2.543 -2.250 -0.900
C 2.308 1.517 0.863
H 2.317 0.434 0.987
H -1.869 -5.406 -0.943
H -0.341 2.090 -1.141
C -1.275 -1.708 -0.707
H 3.320 1.883 1.028
C -1.708 -4.339 -0.875
N -2.779 -3.560 -0.986
C 0.273 1.630 -0.371
F 0.997 -2.280 -0.410
H 1.228 1.648 2.767
H -0.788 1.443 1.505
SMILES: O=C(OC1CCCC1)c1cncnc1F

23
C8H10N2O2S
C -0.688 2.604 0.119
H -2.528 2.257 1.271
N 2.124 -3.688 2.224
S 0.955 -2.518 1.953
H 1.060 1.457 -0.572
H -1.231 3.374 -0.429
H -0.876 -0.067 -1.884
N 2.877 -3.863 1.189
C -1.685 1.707 0.859
H 0.002 3.109 0.791
C -0.776 0.364 -0.892
C -2.092 0.699 -0.213
C 0.036 1.667 -0.873
O 1.357 -1.061 -1.678
C 0.913 -1.256 -0.575
H -2.745 1.179 -0.945
C 1.486 -2.232 0.375
H 0.084 2.094 -1.874
C 2.549 -3.065 0.138
H -1.190 1.185 1.680
O -0.143 -0.635 -0.045
H 3.107 -3.122 -0.781
H -2.594 -0.189 0.164
SMILES: O=C(OC1CCCC1)c1cnns1

26
C10H12BrNO2
C -1.808 1.832 0.432
H 3.629 -0.179 1.483
C 2.713 -0.247 0.898
C -2.848 2.681 0.198
H 1.201 -0.907 2.376
C 2.946 -0.784 -0.518
C -1.256 -0.451 -0.402
C -3.241 0.836 -1.008
O -1.536 -1.394 -1.092
H -0.934 1.927 1.045
H 0.143 -2.362 0.398
C 0.736 -1.456 0.324
H 3.709 -1.563 -0.490
H 1.087 -0.785 -1.698
C -3.760 2.061 -0.710
O -0.183 -0.329 0.372
H 3.293 -0.016 -1.207
Br -3.045 4.380 0.946
H 2.265 0.747 0.859
C 1.592 -1.390 -0.948
C 1.706 -1.240 1.472
H -4.677 2.480 -1.083
H -3.588 0.042 -1.643
H 1.708 -2.385 -1.372
N -2.053 0.692 -0.316
H 2.200 -2.190 1.684
SMILES: O=C(OC1CCCC1)n1ccc(Br)c1